Geometry (calculated, isolated molecules, Å, at the energy minimum):

N=C(CBr)C(F)F, C3H4BrF2N:

Rotational constants (GHz): 4.148, 0.736, 0.707

11
N=C(CBr)C(F)F
H 1.4183 -0.9877 -0.4629
F 0.1441 0.6676 2.0378
F 1.5285 1.4152 0.5271
C 0.3684 -1.1244 -0.2205
H -1.6194 -0.1429 -1.5487
Br -0.3584 -2.3564 -1.5120
C -0.3410 0.2041 -0.2106
N -1.3201 0.5953 -0.9094
H 0.2912 -1.5980 0.7538
C 0.2137 1.1925 0.7867
H -0.3254 2.1348 0.7588

N=C(CBr)CCO, C4H8BrNO:

Rotational constants (GHz): 4.675, 0.702, 0.651

15
N=C(CBr)CCO
N 0.7476 0.0575 -1.3635
Br -2.4680 -1.7756 -0.8544
C -0.1250 0.0518 0.8851
H -1.7180 0.1630 -2.2104
H 1.3371 -0.1315 2.4391
C -0.2802 0.0218 -0.6091
H -2.3325 0.6836 -0.6180
C 1.3105 -0.1198 1.3512
H -0.5145 1.0088 1.2449
H 1.6953 -1.0791 0.9933
C -1.6848 -0.0143 -1.1407
H -0.7567 -0.7281 1.3173
H 2.1593 0.8887 -0.0247
O 2.1426 0.9428 0.9375
H 0.4873 0.0303 -2.3476

N=C(CBr)c1ccco1, C6H6BrNO:

Rotational constants (GHz): 2.268, 0.659, 0.546

15
N=C(CBr)c1ccco1
Br -2.4668 0.9555 -1.7134
H 1.8816 1.5788 -0.8553
C -1.3332 1.8017 -0.3725
H -1.5984 -0.9531 0.7009
H -1.8087 1.6076 0.5837
C 0.2853 -2.1763 0.8363
H -0.0149 -3.1181 1.2586
O 1.5629 -0.5665 -0.0373
C 0.0650 1.2700 -0.4391
C 1.5401 -1.8291 0.4572
C 0.2859 -0.0946 0.0272
C -0.5369 -1.0443 0.5537
N 0.9783 2.0516 -0.8724
H -1.3230 2.8602 -0.5990
H 2.4829 -2.3435 0.4714